Computed forces (±9 kJ/mol/nm), one bond to hydrogen stretched or pressed. Atoms in the order of the SMILES, hydrogens last

molecule	bond	relaxed length (nm)	length (nm)	force on H, away from its neighbour (kJ/mol/nm)	energy above the relaxed shape (kJ/mol)
C=C(C)C(=N)CC1CC1	C3–H12	0.1088	0.1307	-3834	51.4
CC(C)(C)[C@@H](O)[C@@H](O)CCC(=O)O	O6–H24	0.0966	0.0849	8396	42.4
CCC/C=C\CN=[N+]=[N-]	C6–H19	0.1086	0.1304	-3831	50.9
Cc1ccc(CSCN)cc1	C8–H20	0.1088	0.1306	-3778	50.4